# Conformers (computed, gas phase, atoms numbered as in the SMILES, hydrogens last, machine-learned potential, ±0.004 eV)

## C[C@@H](c1cnccn1)[C@@]12CCCC[C@H]1C[C@H](C(=O)O)C2

| conformer | shape | relative energy (eV) |
| --- | --- | --- |
| 1 | C1-C2-C3-C4 -123°; C1-C2-C9-C10 55°; C15-C16-C17-O18 -90°; C16-C17-O19-H40 -177°; C2 on C9 axial; C20 on C9 equatorial; C15 on C14 equatorial | 0.000 |
| 2 | C1-C2-C3-C4 -122°; C1-C2-C9-C10 56°; C15-C16-C17-O18 -15°; C16-C17-O19-H40 177°; C2 on C9 axial; C20 on C9 equatorial; C15 on C14 equatorial | 0.002 |
| 3 | C1-C2-C3-C4 46°; C1-C2-C9-C10 54°; C15-C16-C17-O18 -92°; C16-C17-O19-H40 -177°; C2 on C9 axial; C20 on C9 equatorial; C15 on C14 equatorial | 0.031 |
| 4 | C1-C2-C3-C4 47°; C1-C2-C9-C10 55°; C15-C16-C17-O18 130°; C16-C17-O19-H40 -179°; C2 on C9 axial; C20 on C9 equatorial; C15 on C14 equatorial | 0.078 |
| 5 | C1-C2-C3-C4 -131°; C1-C2-C9-C10 -82°; C15-C16-C17-O18 -14°; C16-C17-O19-H40 177°; C2 on C9 axial; C20 on C9 equatorial; C15 on C14 equatorial | 0.152 |

## C[C@@H](c1cnccn1)[C@]12CCCC[C@@H]1C[C@H](C(=O)O)C2

| conformer | shape | relative energy (eV) |
| --- | --- | --- |
| 1 | C1-C2-C3-C4 43°; C1-C2-C9-C10 169°; C15-C16-C17-O18 -112°; C16-C17-O19-H40 -178°; C2 on C9 axial; C20 on C9 equatorial; C15 on C14 equatorial | 0.000 |
| 2 | C1-C2-C3-C4 -127°; C1-C2-C9-C10 -42°; C15-C16-C17-O18 -18°; C16-C17-O19-H40 178°; C2 on C9 axial; C20 on C9 equatorial; C15 on C14 equatorial | 0.001 |
| 3 | C1-C2-C3-C4 -112°; C1-C2-C9-C10 -168°; C15-C16-C17-O18 10°; C16-C17-O19-H40 -178°; C2 on C9 axial; C20 on C9 equatorial; C15 on C14 equatorial | 0.019 |
| 4 | C1-C2-C3-C4 -110°; C1-C2-C9-C10 -170°; C15-C16-C17-O18 -140°; C16-C17-O19-H40 177°; C2 on C9 axial; C20 on C9 equatorial; C15 on C14 equatorial | 0.038 |
| 5 | C1-C2-C3-C4 38°; C1-C2-C9-C10 170°; C15-C16-C17-O18 -21°; C16-C17-O19-H40 177°; C2 on C9 axial; C20 on C9 equatorial; C15 on C14 equatorial | 0.046 |